# Conformers, calculated (isolated molecules, atoms numbered as in the SMILES, hydrogens last, ±0.004 eV)

## c1cc2cc(C[C@@H]3C[C@@H]4COC[C@@H]4S3)ccc2cn1

| conformer | shape | ΔE (eV) |
| --- | --- | --- |
| 1 | C4-C5-C6-C7 104°; C5-C6-C7-C8 -64° | 0.000 |
| 2 | C4-C5-C6-C7 -104°; C5-C6-C7-C8 -180° | 0.008 |
| 3 | C4-C5-C6-C7 -99°; C5-C6-C7-C8 -179° | 0.008 |
| 4 | C4-C5-C6-C7 -80°; C5-C6-C7-C8 -64° | 0.012 |

## c1cc2cc(C[C@@H]3C[C@@H]4COC[C@H]4S3)ccc2cn1

| conformer | shape | ΔE (eV) |
| --- | --- | --- |
| 1 | C4-C5-C6-C7 104°; C5-C6-C7-C8 -63° | 0.000 |
| 2 | C4-C5-C6-C7 -97°; C5-C6-C7-C8 -174° | 0.003 |
| 3 | C4-C5-C6-C7 -79°; C5-C6-C7-C8 -62° | 0.015 |
| 4 | C4-C5-C6-C7 -97°; C5-C6-C7-C8 56° | 0.020 |
| 5 | C4-C5-C6-C7 86°; C5-C6-C7-C8 54° | 0.022 |

## c1cc2cc(C[C@@H]3C[C@H]4COC[C@H]4S3)ccc2cn1

| conformer | shape | ΔE (eV) |
| --- | --- | --- |
| 1 | C4-C5-C6-C7 107°; C5-C6-C7-C8 -67° | 0.000 |
| 2 | C4-C5-C6-C7 -108°; C5-C6-C7-C8 179° | 0.013 |
| 3 | C4-C5-C6-C7 -78°; C5-C6-C7-C8 -64° | 0.014 |
| 4 | C4-C5-C6-C7 82°; C5-C6-C7-C8 50° | 0.015 |
| 5 | C4-C5-C6-C7 34°; C5-C6-C7-C8 175° | 0.056 |

## c1cc2cc(CCN3CCOC3)cnc2s1

| conformer | shape | ΔE (eV) |
| --- | --- | --- |
| 1 | C4-C5-C6-C7 88°; C5-C6-C7-N8 177°; C6-C7-N8-C9 -168° | 0.000 |
| 2 | C4-C5-C6-C7 83°; C5-C6-C7-N8 -66°; C6-C7-N8-C9 -84° | 0.001 |
| 3 | C4-C5-C6-C7 84°; C5-C6-C7-N8 61°; C6-C7-N8-C9 -97° | 0.003 |
| 4 | C4-C5-C6-C7 -93°; C5-C6-C7-N8 177°; C6-C7-N8-C9 -168° | 0.005 |
| 5 | C4-C5-C6-C7 89°; C5-C6-C7-N8 178°; C6-C7-N8-C9 81° | 0.008 |

## c1cc2cc(CNC3CCCC3)ccc2cn1

| conformer | shape | ΔE (eV) |
| --- | --- | --- |
| 1 | C4-C5-C6-N7 120°; C5-C6-N7-C8 -177°; C6-N7-C8-C9 169° | 0.000 |
| 2 | C4-C5-C6-N7 -138°; C5-C6-N7-C8 89°; C6-N7-C8-C9 173° | 0.006 |
| 3 | C4-C5-C6-N7 127°; C5-C6-N7-C8 -67°; C6-N7-C8-C9 -60° | 0.017 |
| 4 | C4-C5-C6-N7 -118°; C5-C6-N7-C8 175°; C6-N7-C8-C9 74° | 0.020 |
| 5 | C4-C5-C6-N7 132°; C5-C6-N7-C8 -80°; C6-N7-C8-C9 81° | 0.022 |

## c1cc2cc(CO[C@@H]3CCCO3)cnc2[nH]1

| conformer | shape | ΔE (eV) |
| --- | --- | --- |
| 1 | C4-C5-C6-O7 54°; C5-C6-O7-C8 71°; C6-O7-C8-C9 179° | 0.000 |
| 2 | C4-C5-C6-O7 -55°; C5-C6-O7-C8 -92°; C6-O7-C8-C9 165° | 0.020 |
| 3 | C4-C5-C6-O7 99°; C5-C6-O7-C8 176°; C6-O7-C8-C9 179° | 0.022 |
| 4 | C4-C5-C6-O7 105°; C5-C6-O7-C8 -179°; C6-O7-C8-C9 180° | 0.025 |
| 5 | C4-C5-C6-O7 -37°; C5-C6-O7-C8 173°; C6-O7-C8-C9 178° | 0.026 |